Vibrations (computed, gas phase, harmonic):

CO[C@H]1C[C@H](NC(C)=O)C(=O)O1, C7H11NO4:

Harmonic vibrations (cm^-1): 30, 52, 66, 85, 105, 129, 156, 202, 250, 287, 318, 427, 442, 489, 495, 570, 580, 637, 689, 716, 790, 851, 905, 938, 979, 1015, 1039, 1050, 1061, 1092, 1148, 1186, 1188, 1193, 1211, 1251, 1275, 1309, 1329, 1379, 1403, 1406, 1412, 1480, 1484, 1493, 1494, 1501, 1521, 1541, 1750, 1849, 3026, 3042, 3060, 3070, 3089, 3106, 3142, 3156, 3164, 3176, 3609
Zero-point energy: 490 kJ/mol
Entropy at 298.15 K (vibrations below 60 cm^-1 counted as 60): 466.4 J/(mol K)
Rotational constants (GHz): 1.885, 0.541, 0.449

CO[C@H]1C[C@@H](NC(C)=O)C(=O)O1, C7H11NO4:

Harmonic vibrations (cm^-1): 32, 48, 59, 93, 117, 128, 153, 182, 253, 275, 317, 425, 455, 486, 495, 549, 602, 638, 660, 676, 733, 840, 922, 956, 1003, 1017, 1045, 1053, 1062, 1112, 1172, 1188, 1193, 1203, 1219, 1252, 1272, 1300, 1333, 1380, 1403, 1414, 1430, 1481, 1487, 1494, 1501, 1503, 1521, 1542, 1747, 1845, 3020, 3026, 3029, 3060, 3087, 3108, 3142, 3156, 3165, 3168, 3612
Zero-point energy: 490 kJ/mol
Entropy at 298.15 K (vibrations below 60 cm^-1 counted as 60): 467.6 J/(mol K)
Rotational constants (GHz): 1.985, 0.499, 0.422

CCC1=C[C@H]1Oc1ccccc1, C11H12O:

Harmonic vibrations (cm^-1): 31, 50, 69, 116, 176, 204, 222, 262, 357, 380, 420, 458, 514, 590, 619, 633, 704, 730, 749, 765, 800, 835, 838, 900, 953, 978, 995, 1005, 1016, 1028, 1040, 1048, 1095, 1102, 1108, 1130, 1169, 1189, 1222, 1263, 1293, 1325, 1357, 1362, 1381, 1420, 1478, 1490, 1506, 1512, 1531, 1634, 1651, 1808, 3035, 3046, 3070, 3098, 3124, 3128, 3181, 3188, 3203, 3210, 3218, 3281
Zero-point energy: 522 kJ/mol
Entropy at 298.15 K (vibrations below 60 cm^-1 counted as 60): 440.3 J/(mol K)
Rotational constants (GHz): 1.978, 0.514, 0.447